# Calculated reaction thermochemistry (gas phase, 298.15 K, ±0.7 kcal/mol)

reaction: type | ΔH (kcal/mol) | Gibbs energy of reaction (kcal/mol)
CS(=O)(=O)CSSCc1ccc(Cl)cc1 + chlorine (ClCl) → CS(=O)(=O)CSSC(Cl)c1ccc(Cl)cc1 + hydrogen chloride (Cl): chlorination of a saturated carbon | -26.9 | -26.4
CS(=O)(=O)CSSCc1ccc(Cl)cc1 + hydrogen ([H][H]) → CS(=O)(=O)CS + SCc1ccc(Cl)cc1: cleavage of the disulfide with hydrogen | -2.3 | -7.8
CS(=O)(=O)CSSCc1ccc(Cl)cc1 + chlorine (ClCl) → CS(=O)(=O)CSSCc1ccc(Cl)c(Cl)c1 + hydrogen chloride (Cl): chlorination of the aromatic ring | -27.9 | -27.0
CS(=O)(=O)CSSCc1ccc(Cl)cc1 + methane (C) → CSSCS(C)(=O)=O + Cc1ccc(Cl)cc1: exchange of groups with methane | 5.5 | 1.2
CS(=O)(=O)CSSCc1ccc(Cl)cc1 + chlorine (ClCl) → CS(=O)(=O)CSSCc1ccc(Cl)cc1Cl + hydrogen chloride (Cl): chlorination of the aromatic ring | -28.1 | -27.4
CS(=O)(=O)CSSCc1ccc(Cl)cc1 + nitric acid (O[N+](=O)[O-]) → CS(=O)(=O)CSSCc1ccc(Cl)cc1[N+](=O)[O-] + water (O): nitration of the aromatic ring with nitric acid | -26.7 | -24.8
CS(=O)(=O)CSSCc1ccc(Cl)cc1 + chlorine (ClCl) → CS(=O)(=O)C(Cl)SSCc1ccc(Cl)cc1 + hydrogen chloride (Cl): chlorination of a saturated carbon | -22.9 | -22.2
CS(=O)(=O)CSSCc1ccc(Cl)cc1 + nitric acid (O[N+](=O)[O-]) → CS(=O)(=O)CSSCc1ccc(Cl)c([N+](=O)[O-])c1 + water (O): nitration of the aromatic ring with nitric acid | -22.2 | -20.6
NC(=S)Nc1ccncc1 + chlorine (ClCl) → NC(=S)Nc1ccncc1Cl + hydrogen chloride (Cl): chlorination of the aromatic ring | -28.2 | -27.5
NC(=S)Nc1ccncc1 + chlorine (ClCl) → NC(=S)Nc1ccnc(Cl)c1 + hydrogen chloride (Cl): chlorination of the aromatic ring | -30.3 | -29.8
NC(=S)Nc1ccncc1 + nitric acid (O[N+](=O)[O-]) → NC(=S)Nc1ccncc1[N+](=O)[O-] + water (O): nitration of the aromatic ring with nitric acid | -27.5 | -25.9
NC(=S)Nc1ccncc1 + nitric acid (O[N+](=O)[O-]) → NC(=S)Nc1ccnc([N+](=O)[O-])c1 + water (O): nitration of the aromatic ring with nitric acid | -27.7 | -26.3
Cc1nc(S(C)(=O)=O)co1 + chlorine (ClCl) → Cc1nc(S(C)(=O)=O)c(Cl)o1 + hydrogen chloride (Cl): chlorination of the aromatic ring | -23.2 | -22.5
Cc1nc(S(C)(=O)=O)co1 + nitric acid (O[N+](=O)[O-]) → Cc1nc(S(C)(=O)=O)c([N+](=O)[O-])o1 + water (O): nitration of the aromatic ring with nitric acid | -15.8 | -14.2
Cc1nc(S(C)(=O)=O)co1 + chlorine (ClCl) → CS(=O)(=O)c1coc(CCl)n1 + hydrogen chloride (Cl): chlorination of a saturated carbon | -23.1 | -22.2
Cc1nc(S(C)(=O)=O)co1 + chlorine (ClCl) → Cc1nc(S(=O)(=O)CCl)co1 + hydrogen chloride (Cl): chlorination of a saturated carbon | -23.1 | -22.4
COc1[nH]c(CO)nc1F + chlorine (ClCl) → COc1[nH]c(C(O)Cl)nc1F + hydrogen chloride (Cl): chlorination of a saturated carbon | -33.0 | -32.0
COc1[nH]c(CO)nc1F + chlorine (ClCl) → OCc1nc(F)c(OCCl)[nH]1 + hydrogen chloride (Cl): chlorination of a saturated carbon | -30.6 | -29.8
COc1[nH]c(CO)nc1F → COc1[nH]c(C=O)nc1F + hydrogen ([H][H]): loss of hydrogen from the alcohol | 12.6 | 4.5
COc1[nH]c(CO)nc1F + methane (C) → methanol (CO) + COc1[nH]c(C)nc1F: exchange of groups with methane | 4.9 | 2.5
CC(=O)NC=Cc1ccccc1 + chlorine (ClCl) → O=C(CCl)NC=Cc1ccccc1 + hydrogen chloride (Cl): chlorination of a saturated carbon | -26.8 | -25.6
CC(=O)NC=Cc1ccccc1 + hydrogen bromide (Br) → CC(=O)NCC(Br)c1ccccc1: addition of hydrogen bromide to the C=C bond | -12.8 | -1.8
CC(=O)NC=Cc1ccccc1 + nitric acid (O[N+](=O)[O-]) → CC(=O)NC=Cc1ccc([N+](=O)[O-])cc1 + water (O): nitration of the aromatic ring with nitric acid | -31.2 | -29.7
CC(=O)NC=Cc1ccccc1 + nitric acid (O[N+](=O)[O-]) → CC(=O)NC=Cc1ccccc1[N+](=O)[O-] + water (O): nitration of the aromatic ring with nitric acid | -27.7 | -26.1
CC(=O)NC=Cc1ccccc1 + water (O) → CC(=O)NC(O)Cc1ccccc1: addition of water to the C=C bond | -11.7 | 0.2
CC(=O)NC=Cc1ccccc1 + chlorine (ClCl) → CC(=O)NC=Cc1ccc(Cl)cc1 + hydrogen chloride (Cl): chlorination of the aromatic ring | -29.5 | -28.9
CC(=O)NC=Cc1ccccc1 + chlorine (ClCl) → CC(=O)NC=Cc1cccc(Cl)c1 + hydrogen chloride (Cl): chlorination of the aromatic ring | -29.6 | -29.0
CC(=O)NC=Cc1ccccc1 + methane (C) → ethane (CC) + O=CNC=Cc1ccccc1: exchange of groups with methane | 9.1 | 8.9
CCC1CCC(O)CC1 → CCC1CCC(=O)CC1 + hydrogen ([H][H]): loss of hydrogen from the alcohol | 14.9 | 5.8
CCC1CCC(O)CC1 + chlorine (ClCl) → CCC1CCC(O)(Cl)CC1 + hydrogen chloride (Cl): chlorination of a saturated carbon | -36.5 | -35.5
CCC1CCC(O)CC1 + chlorine (ClCl) → CC(Cl)C1CCC(O)CC1 + hydrogen chloride (Cl): chlorination of a saturated carbon | -31.3 | -30.4
CCC1CCC(O)CC1 + methane (C) → ethane (CC) + CC1CCC(O)CC1: exchange of groups with methane | 2.1 | 1.3
CCC1CCC(O)CC1 → CCC1CC=CCC1 + water (O): loss of water | 10.4 | -1.0
NCC1CCCC(S)N1 + chlorine (ClCl) → NCC1CCCC(S)(Cl)N1 + hydrogen chloride (Cl): chlorination of a saturated carbon | -34.6 | -33.7
NCC1CCCC(S)N1 + chlorine (ClCl) → NCC1(Cl)CCCC(S)N1 + hydrogen chloride (Cl): chlorination of a saturated carbon | -37.2 | -36.6
NCC1CCCC(S)N1 + methane (C) → CC1CCCC(S)N1 + methylamine (CN): exchange of groups with methane | 5.6 | 3.6
C=CCCC(=O)C=C + methylamine (CN) → C=CCCC(C=C)=NC + water (O): imine formation with methylamine | -0.3 | 0.6
C=CCCC(=O)C=C + bromine (BrBr) → C=CC(=O)CCC(Br)CBr: addition of bromine to the C=C bond | -30.2 | -18.7
C=CCCC(=O)C=C + hydrogen ([H][H]) → C=CCCC(=O)CC: hydrogenation of the C=C bond | -30.5 | -22.3
C=CCCC(=O)C=C + methanol (CO) → C=CCCC(O)(C=C)OC: addition of methanol to the carbonyl group | -6.9 | 6.2
C=CCCC(=O)C=C + 1,3-butadiene (C=CC=C) → C=CC(=O)CCC1CC=CCC1: Diels-Alder reaction with 1,3-butadiene | -39.3 | -24.2
C=CCCC(=O)C=C + methane (C) → C=CC(C)=O + 1-butene (C=CCC): exchange of groups with methane | 2.6 | 0.3
C=CCCC(=O)C=C + water (O) → C=CCCC(=O)C(C)O: addition of water to the C=C bond | -13.0 | -1.7
C=CCCC(=O)C=C + chlorine (ClCl) → C=CC(=O)CC(Cl)C=C + hydrogen chloride (Cl): chlorination of a saturated carbon | -29.6 | -29.0